Bonds broken and formed (calculated, gas phase, 298.15 K, bond dissociation enthalpies in kcal/mol, ±0.6 kcal/mol):

O=C(NCO)c1ccccc1 + CCl (chloromethane) → C (methane) + O=C(NC(O)Cl)c1ccccc1; broken H-C in O=C(NCO)c1ccccc1 92.7, C-Cl in CCl (chloromethane) 83.6; formed H-C in C (methane) 104.7, C-Cl in O=C(NC(O)Cl)c1ccccc1 78.7; ΔH 176.3 - 183.4 = -7.1 kcal/mol